**Bond strengths (calculated, gas phase, 298.15 K, some bonds left out, ±0.6 kcal/mol)**

Nc1ccc2cc(C(F)(F)F)oc2c1:

{"bond": "C-N", "radicals_formed": "amino radical ([NH2]) + FC(F)(F)c1cc2cc[c]cc2o1", "bond_dissociation_enthalpy_kcal_per_mol": 104.6}
{"bond": "C-C", "radicals_formed": "Nc1ccc2c[c]oc2c1 + F[C](F)F", "bond_dissociation_enthalpy_kcal_per_mol": 115.7}
{"bond": "C-F", "radicals_formed": "Nc1ccc2cc([C](F)F)oc2c1 + fluorine atom ([F])", "bond_dissociation_enthalpy_kcal_per_mol": 116.9}
{"bond": "N-H", "radicals_formed": "[NH]c1ccc2cc(C(F)(F)F)oc2c1 + hydrogen atom ([H])", "bond_dissociation_enthalpy_kcal_per_mol": 90.3}
{"bond": "C-H", "radicals_formed": "Nc1[c]cc2cc(C(F)(F)F)oc2c1 + hydrogen atom ([H])", "bond_dissociation_enthalpy_kcal_per_mol": 114.0}
{"bond": "C-H", "radicals_formed": "Nc1c[c]c2cc(C(F)(F)F)oc2c1 + hydrogen atom ([H])", "bond_dissociation_enthalpy_kcal_per_mol": 113.7}
{"bond": "C-H", "radicals_formed": "Nc1ccc2[c]c(C(F)(F)F)oc2c1 + hydrogen atom ([H])", "bond_dissociation_enthalpy_kcal_per_mol": 121.0}
{"bond": "C-H", "radicals_formed": "Nc1[c]c2oc(C(F)(F)F)cc2cc1 + hydrogen atom ([H])", "bond_dissociation_enthalpy_kcal_per_mol": 116.3}

C=Cc1cc(C(N)=O)on1:

{"bond": "C-C", "radicals_formed": "vinyl radical ([CH]=C) + NC(=O)c1c[c]no1", "bond_dissociation_enthalpy_kcal_per_mol": 122.4}
{"bond": "C-C", "radicals_formed": "C=Cc1c[c]on1 + N[C]=O", "bond_dissociation_enthalpy_kcal_per_mol": 107.3}
{"bond": "C-N", "radicals_formed": "C=Cc1cc([C]=O)on1 + amino radical ([NH2])", "bond_dissociation_enthalpy_kcal_per_mol": 103.1}
{"bond": "C-H", "radicals_formed": "[CH]=Cc1cc(C(N)=O)on1 + hydrogen atom ([H])", "bond_dissociation_enthalpy_kcal_per_mol": 111.9}
{"bond": "C-H", "radicals_formed": "C=[C]c1cc(C(N)=O)on1 + hydrogen atom ([H])", "bond_dissociation_enthalpy_kcal_per_mol": 108.5}
{"bond": "C-H", "radicals_formed": "C=Cc1[c]c(C(N)=O)on1 + hydrogen atom ([H])", "bond_dissociation_enthalpy_kcal_per_mol": 122.3}
{"bond": "N-H", "radicals_formed": "C=Cc1cc(C([NH])=O)on1 + hydrogen atom ([H])", "bond_dissociation_enthalpy_kcal_per_mol": 115.3}

CC(=O)Nc1cccc(NC(=O)CCN)c1:

{"bond": "C-C", "radicals_formed": "methyl radical ([CH3]) + NCCC(=O)Nc1cccc(N[C]=O)c1", "bond_dissociation_enthalpy_kcal_per_mol": 87.6}
{"bond": "C-N", "radicals_formed": "acetyl radical (C[C]=O) + [NH]c1cccc(NC(=O)CCN)c1", "bond_dissociation_enthalpy_kcal_per_mol": 83.6}
{"bond": "C-N", "radicals_formed": "CC([NH])=O + NCCC(=O)Nc1c[c]ccc1", "bond_dissociation_enthalpy_kcal_per_mol": 110.5}
{"bond": "C-N", "radicals_formed": "CC(=O)Nc1c[c]ccc1 + [NH]C(=O)CCN", "bond_dissociation_enthalpy_kcal_per_mol": 113.1}
{"bond": "C-N", "radicals_formed": "CC(=O)Nc1cccc([NH])c1 + NCC[C]=O", "bond_dissociation_enthalpy_kcal_per_mol": 86.7}
{"bond": "C-C", "radicals_formed": "CC(=O)Nc1cccc(N[C]=O)c1 + [CH2]CN", "bond_dissociation_enthalpy_kcal_per_mol": 91.1}
{"bond": "C-C", "radicals_formed": "[CH2]C(=O)Nc1cccc(NC(C)=O)c1 + [CH2]N", "bond_dissociation_enthalpy_kcal_per_mol": 81.8}
{"bond": "C-N", "radicals_formed": "[CH2]CC(=O)Nc1cccc(NC(C)=O)c1 + amino radical ([NH2])", "bond_dissociation_enthalpy_kcal_per_mol": 89.1}
{"bond": "C-H", "radicals_formed": "[CH2]C(=O)Nc1cccc(NC(=O)CCN)c1 + hydrogen atom ([H])", "bond_dissociation_enthalpy_kcal_per_mol": 97.8}
{"bond": "N-H", "radicals_formed": "CC(=O)[N]c1cccc(NC(=O)CCN)c1 + hydrogen atom ([H])", "bond_dissociation_enthalpy_kcal_per_mol": 97.5}
{"bond": "C-H", "radicals_formed": "CC(=O)Nc1[c]ccc(NC(=O)CCN)c1 + hydrogen atom ([H])", "bond_dissociation_enthalpy_kcal_per_mol": 114.1}
{"bond": "C-H", "radicals_formed": "CC(=O)Nc1c[c]cc(NC(=O)CCN)c1 + hydrogen atom ([H])", "bond_dissociation_enthalpy_kcal_per_mol": 112.6}
{"bond": "C-H", "radicals_formed": "CC(=O)Nc1cc[c]c(NC(=O)CCN)c1 + hydrogen atom ([H])", "bond_dissociation_enthalpy_kcal_per_mol": 113.9}
{"bond": "N-H", "radicals_formed": "CC(=O)Nc1cccc([N]C(=O)CCN)c1 + hydrogen atom ([H])", "bond_dissociation_enthalpy_kcal_per_mol": 99.4}
{"bond": "C-H", "radicals_formed": "CC(=O)Nc1cccc(NC(=O)C[CH]N)c1 + hydrogen atom ([H])", "bond_dissociation_enthalpy_kcal_per_mol": 92.6}
{"bond": "C-H", "radicals_formed": "CC(=O)Nc1[c]c(NC(=O)CCN)ccc1 + hydrogen atom ([H])", "bond_dissociation_enthalpy_kcal_per_mol": 113.1}

CC(C)(C)c1ncccc1CCO:

{"bond": "C-C", "radicals_formed": "methyl radical ([CH3]) + C[C](C)c1ncccc1CCO", "bond_dissociation_enthalpy_kcal_per_mol": 76.2}
{"bond": "C-C", "radicals_formed": "tert-butyl radical (C[C](C)C) + OCCc1[c]nccc1", "bond_dissociation_enthalpy_kcal_per_mol": 89.1}
{"bond": "C-C", "radicals_formed": "CC(C)(C)c1[c]cccn1 + [CH2]CO", "bond_dissociation_enthalpy_kcal_per_mol": 96.5}
{"bond": "C-C", "radicals_formed": "[CH2]c1cccnc1C(C)(C)C + [CH2]O", "bond_dissociation_enthalpy_kcal_per_mol": 74.2}
{"bond": "C-O", "radicals_formed": "[CH2]Cc1cccnc1C(C)(C)C + hydroxyl radical ([OH])", "bond_dissociation_enthalpy_kcal_per_mol": 94.5}
{"bond": "C-H", "radicals_formed": "[CH2]C(C)(C)c1ncccc1CCO + hydrogen atom ([H])", "bond_dissociation_enthalpy_kcal_per_mol": 100.1}
{"bond": "C-H", "radicals_formed": "CC(C)(C)c1n[c]ccc1CCO + hydrogen atom ([H])", "bond_dissociation_enthalpy_kcal_per_mol": 106.4}
{"bond": "C-H", "radicals_formed": "CC(C)(C)c1nc[c]cc1CCO + hydrogen atom ([H])", "bond_dissociation_enthalpy_kcal_per_mol": 113.2}
{"bond": "C-H", "radicals_formed": "CC(C)(C)c1ncc[c]c1CCO + hydrogen atom ([H])", "bond_dissociation_enthalpy_kcal_per_mol": 111.1}
{"bond": "C-H", "radicals_formed": "CC(C)(C)c1ncccc1[CH]CO + hydrogen atom ([H])", "bond_dissociation_enthalpy_kcal_per_mol": 89.9}
{"bond": "C-H", "radicals_formed": "CC(C)(C)c1ncccc1C[CH]O + hydrogen atom ([H])", "bond_dissociation_enthalpy_kcal_per_mol": 95.0}
{"bond": "O-H", "radicals_formed": "CC(C)(C)c1ncccc1CC[O] + hydrogen atom ([H])", "bond_dissociation_enthalpy_kcal_per_mol": 105.1}

CSN1CCN(CN)CC1:

{"bond": "C-S", "radicals_formed": "methyl radical ([CH3]) + NCN1CCN([S])CC1", "bond_dissociation_enthalpy_kcal_per_mol": 57.9}
{"bond": "N-S", "radicals_formed": "C[S] + NCN1CC[N]CC1", "bond_dissociation_enthalpy_kcal_per_mol": 62.2}
{"bond": "C-N", "radicals_formed": "CSN1CC[N]CC1 + [CH2]N", "bond_dissociation_enthalpy_kcal_per_mol": 77.0}
{"bond": "C-N", "radicals_formed": "[CH2]N1CCN(SC)CC1 + amino radical ([NH2])", "bond_dissociation_enthalpy_kcal_per_mol": 80.6}
{"bond": "C-H", "radicals_formed": "[CH2]SN1CCN(CN)CC1 + hydrogen atom ([H])", "bond_dissociation_enthalpy_kcal_per_mol": 94.9}
{"bond": "C-H", "radicals_formed": "CSN1[CH]CN(CN)CC1 + hydrogen atom ([H])", "bond_dissociation_enthalpy_kcal_per_mol": 93.7}
{"bond": "C-H", "radicals_formed": "CSN1C[CH]N(CN)CC1 + hydrogen atom ([H])", "bond_dissociation_enthalpy_kcal_per_mol": 93.4}
{"bond": "C-H", "radicals_formed": "CSN1CCN([CH]N)CC1 + hydrogen atom ([H])", "bond_dissociation_enthalpy_kcal_per_mol": 92.1}
{"bond": "N-H", "radicals_formed": "CSN1CCN(C[NH])CC1 + hydrogen atom ([H])", "bond_dissociation_enthalpy_kcal_per_mol": 100.4}

c1ccc(C2CCCCN2)cc1:

{"bond": "C-C", "radicals_formed": "phenyl radical ([c]1ccccc1) + [CH]1CCCCN1", "bond_dissociation_enthalpy_kcal_per_mol": 96.5}
{"bond": "C-H", "radicals_formed": "[c]1ccc(C2CCCCN2)cc1 + hydrogen atom ([H])", "bond_dissociation_enthalpy_kcal_per_mol": 112.7}
{"bond": "C-H", "radicals_formed": "[c]1cccc(C2CCCCN2)c1 + hydrogen atom ([H])", "bond_dissociation_enthalpy_kcal_per_mol": 112.3}
{"bond": "C-H", "radicals_formed": "[c]1ccccc1C1CCCCN1 + hydrogen atom ([H])", "bond_dissociation_enthalpy_kcal_per_mol": 112.5}
{"bond": "C-H", "radicals_formed": "c1ccc([C]2CCCCN2)cc1 + hydrogen atom ([H])", "bond_dissociation_enthalpy_kcal_per_mol": 82.5}
{"bond": "C-H", "radicals_formed": "[CH]1CCCNC1c1ccccc1 + hydrogen atom ([H])", "bond_dissociation_enthalpy_kcal_per_mol": 100.8}
{"bond": "C-H", "radicals_formed": "[CH]1CCNC(c2ccccc2)C1 + hydrogen atom ([H])", "bond_dissociation_enthalpy_kcal_per_mol": 99.0}
{"bond": "C-H", "radicals_formed": "[CH]1CCC(c2ccccc2)NC1 + hydrogen atom ([H])", "bond_dissociation_enthalpy_kcal_per_mol": 100.5}
{"bond": "C-H", "radicals_formed": "[CH]1CCCC(c2ccccc2)N1 + hydrogen atom ([H])", "bond_dissociation_enthalpy_kcal_per_mol": 92.1}
{"bond": "N-H", "radicals_formed": "c1ccc(C2CCCC[N]2)cc1 + hydrogen atom ([H])", "bond_dissociation_enthalpy_kcal_per_mol": 95.6}

C=CC(OC#N)c1ccc(OC)cc1:

{"bond": "C-C", "radicals_formed": "vinyl radical ([CH]=C) + COc1ccc([CH]OC#N)cc1", "bond_dissociation_enthalpy_kcal_per_mol": 90.9}
{"bond": "C-O", "radicals_formed": "C=C[CH]c1ccc(OC)cc1 + N#C[O]", "bond_dissociation_enthalpy_kcal_per_mol": 45.9}
{"bond": "C-O", "radicals_formed": "C=CC([O])c1ccc(OC)cc1 + [C]#N", "bond_dissociation_enthalpy_kcal_per_mol": 110.8}
{"bond": "C-C", "radicals_formed": "C=C[CH]OC#N + COc1cc[c]cc1", "bond_dissociation_enthalpy_kcal_per_mol": 91.3}
{"bond": "C-O", "radicals_formed": "C=CC(OC#N)c1cc[c]cc1 + methoxy radical (C[O])", "bond_dissociation_enthalpy_kcal_per_mol": 102.9}
{"bond": "C-O", "radicals_formed": "C=CC(OC#N)c1ccc([O])cc1 + methyl radical ([CH3])", "bond_dissociation_enthalpy_kcal_per_mol": 67.2}
{"bond": "C-H", "radicals_formed": "[CH]=CC(OC#N)c1ccc(OC)cc1 + hydrogen atom ([H])", "bond_dissociation_enthalpy_kcal_per_mol": 112.2}
{"bond": "C-H", "radicals_formed": "C=[C]C(OC#N)c1ccc(OC)cc1 + hydrogen atom ([H])", "bond_dissociation_enthalpy_kcal_per_mol": 109.3}
{"bond": "C-H", "radicals_formed": "C=C[C](OC#N)c1ccc(OC)cc1 + hydrogen atom ([H])", "bond_dissociation_enthalpy_kcal_per_mol": 80.5}
{"bond": "C-H", "radicals_formed": "C=CC(OC#N)c1[c]cc(OC)cc1 + hydrogen atom ([H])", "bond_dissociation_enthalpy_kcal_per_mol": 113.5}
{"bond": "C-H", "radicals_formed": "C=CC(OC#N)c1c[c]c(OC)cc1 + hydrogen atom ([H])", "bond_dissociation_enthalpy_kcal_per_mol": 113.4}
{"bond": "C-H", "radicals_formed": "[CH2]Oc1ccc(C(C=C)OC#N)cc1 + hydrogen atom ([H])", "bond_dissociation_enthalpy_kcal_per_mol": 98.3}

O=P(O)(O)Oc1cccc(CCO)c1:

{"bond": "O-P", "radicals_formed": "O=[P](O)Oc1cccc(CCO)c1 + hydroxyl radical ([OH])", "bond_dissociation_enthalpy_kcal_per_mol": 123.3}
{"bond": "O-P", "radicals_formed": "O=[P](O)O + [O]c1cccc(CCO)c1", "bond_dissociation_enthalpy_kcal_per_mol": 91.6}
{"bond": "C-O", "radicals_formed": "[O]P(=O)(O)O + OCCc1c[c]ccc1", "bond_dissociation_enthalpy_kcal_per_mol": 106.5}
{"bond": "C-C", "radicals_formed": "O=P(O)(O)Oc1c[c]ccc1 + [CH2]CO", "bond_dissociation_enthalpy_kcal_per_mol": 104.4}
{"bond": "C-C", "radicals_formed": "[CH2]c1cccc(OP(=O)(O)O)c1 + [CH2]O", "bond_dissociation_enthalpy_kcal_per_mol": 75.6}
{"bond": "C-O", "radicals_formed": "[CH2]Cc1cccc(OP(=O)(O)O)c1 + hydroxyl radical ([OH])", "bond_dissociation_enthalpy_kcal_per_mol": 95.6}
{"bond": "O-H", "radicals_formed": "[O]P(=O)(O)Oc1cccc(CCO)c1 + hydrogen atom ([H])", "bond_dissociation_enthalpy_kcal_per_mol": 115.4}
{"bond": "C-H", "radicals_formed": "O=P(O)(O)Oc1[c]ccc(CCO)c1 + hydrogen atom ([H])", "bond_dissociation_enthalpy_kcal_per_mol": 115.2}
{"bond": "C-H", "radicals_formed": "O=P(O)(O)Oc1c[c]cc(CCO)c1 + hydrogen atom ([H])", "bond_dissociation_enthalpy_kcal_per_mol": 112.9}
{"bond": "C-H", "radicals_formed": "O=P(O)(O)Oc1cc[c]c(CCO)c1 + hydrogen atom ([H])", "bond_dissociation_enthalpy_kcal_per_mol": 113.4}
{"bond": "C-H", "radicals_formed": "O=P(O)(O)Oc1cccc([CH]CO)c1 + hydrogen atom ([H])", "bond_dissociation_enthalpy_kcal_per_mol": 90.3}
{"bond": "C-H", "radicals_formed": "O=P(O)(O)Oc1cccc(C[CH]O)c1 + hydrogen atom ([H])", "bond_dissociation_enthalpy_kcal_per_mol": 95.5}
{"bond": "O-H", "radicals_formed": "[O]CCc1cccc(OP(=O)(O)O)c1 + hydrogen atom ([H])", "bond_dissociation_enthalpy_kcal_per_mol": 106.1}
{"bond": "C-H", "radicals_formed": "O=P(O)(O)Oc1[c]c(CCO)ccc1 + hydrogen atom ([H])", "bond_dissociation_enthalpy_kcal_per_mol": 115.0}